# Geometry, calculated (gas phase, Å, at the energy minimum)

## O=C(COc1ccccc1)C[C@@H](O)B(O)O, C10H13BO5

Rotational constants (GHz): 0.798, 0.294, 0.275

29
O=C(COc1ccccc1)C[C@@H](O)B(O)O C10H13BO5
C 1.680 1.925 -1.845
C 1.346 1.474 0.505
O -0.879 -4.014 0.913
O -1.200 -2.233 2.417
H -0.489 -4.431 1.684
H -1.080 2.502 0.921
H 0.708 1.362 1.370
C -1.387 1.882 0.077
O -2.007 0.297 1.707
H 1.251 2.170 -2.806
H -0.300 -0.753 -0.550
C 2.722 1.293 0.649
H -3.063 -1.790 0.236
C 0.831 1.792 -0.748
O -2.022 -2.786 -1.229
H -1.654 -3.645 -1.005
C 3.044 1.743 -1.686
C -2.020 -1.995 -0.041
O -0.499 1.982 -1.010
H -1.570 -1.339 2.452
H -2.346 2.249 -0.288
H -1.763 -0.337 -1.385
H 3.118 1.045 1.623
H 4.638 1.282 -0.315
H 3.697 1.849 -2.541
C -1.382 -0.655 -0.411
C 3.574 1.425 -0.436
C -1.613 0.459 0.566
B -1.334 -2.754 1.177

## O=C(COc1ccccc1)C[C@@H](O)F, C10H11FO3

Rotational constants (GHz): 2.085, 0.260, 0.244

25
O=C(COc1ccccc1)C[C@@H](O)F C10H11FO3
O 0.029 0.246 0.213
H -0.966 -0.931 -1.174
C -0.315 4.043 -1.423
C -0.922 -0.744 -0.096
H 1.560 -1.658 0.471
H -2.131 3.362 -2.334
O 0.463 -4.418 2.012
C 0.758 3.691 -0.605
C -1.294 3.103 -1.701
H 2.292 -3.700 1.715
H 1.671 2.125 0.561
C 0.863 -2.193 1.113
C 0.846 2.416 -0.074
O -1.372 -2.924 0.647
C 1.303 -3.638 1.267
C -1.220 1.813 -1.174
H -0.431 -4.260 1.678
H -1.922 -0.470 0.248
C -0.144 1.477 -0.359
H 1.529 4.414 -0.381
C -0.537 -2.047 0.573
F 1.425 -4.155 -0.022
H -1.996 1.100 -1.403
H -0.382 5.039 -1.836
H 0.892 -1.694 2.085

## O=C(COc1ccccc1)C[C@@H](O)[N+](=O)[O-], C10H11NO5

Rotational constants (GHz): 1.181, 0.266, 0.257

27
O=C(COc1ccccc1)C[C@@H](O)[N+](=O)[O-] C10H11NO5
H -0.758 -2.004 1.933
H -1.928 3.208 -0.603
C -1.712 -0.162 -0.566
H -1.258 1.384 0.879
O 0.953 0.219 2.396
H 3.472 -0.619 -0.419
C 1.422 -0.705 0.239
H -2.767 2.744 -2.884
H -1.489 -0.398 2.065
H 1.067 -0.073 -0.579
C -2.003 2.190 -0.958
C -2.474 1.931 -2.236
O 3.172 0.876 0.873
C -0.835 -1.025 1.458
C -1.618 1.149 -0.112
H 2.654 1.043 1.673
N 3.422 -1.425 1.497
C 0.561 -0.426 1.446
O -1.352 -1.261 0.170
C -2.562 0.611 -2.676
O 3.285 -2.599 1.177
O 3.923 -1.018 2.522
C 2.893 -0.399 0.474
C -2.183 -0.433 -1.849
H 1.289 -1.738 -0.078
H -2.928 0.395 -3.670
H -2.245 -1.462 -2.174